Torsional profiles, calculated (gas phase, the rest relaxed at each angle, atoms numbered as in the SMILES, hydrogens last, ±0.4 kJ/mol)

C[C@@H](Cl)[Si](C)(C)C

| C1-C2-Si4-C5 angle (degrees) | energy (kJ/mol) |
| --- | --- |
| 0 | 12.7 |
| 30 | 5.7 |
| 60 | 0.0 |
| 90 | 6.0 |
| 120 | 12.7 |
| 150 | 5.4 |
| 180 | 0.0 |
| 210 | 6.0 |
| 240 | 12.7 |
| 270 | 5.7 |
| 300 | 0.0 |
| 330 | 5.5 |

C[Si](C)(C)O/C=C/[SiH3]

| Si2-O5-C6-C7 angle (degrees) | energy (kJ/mol) |
| --- | --- |
| 0 | 0.0 |
| 30 | 1.7 |
| 60 | 4.9 |
| 90 | 5.3 |
| 120 | 4.3 |
| 150 | 1.8 |
| 180 | 0.7 |
| 210 | 1.8 |
| 240 | 4.3 |
| 270 | 5.3 |
| 300 | 4.9 |
| 330 | 1.7 |